## Conformers of CS/C=C(\c1ccccc1)C1CC1 (calculated, gas phase, atoms numbered as in the SMILES, hydrogens last, ±0.1 kcal/mol)

{"conformer": "1", "shape": "C1-S2-C3-C4 164°; C3-C4-C5-C6 36°; C3-C4-C11-C12 -113°", "relative_energy_kcal_per_mol": 0.00}
{"conformer": "2", "shape": "C1-S2-C3-C4 159°; C3-C4-C5-C6 43°; C3-C4-C11-C12 -106°", "relative_energy_kcal_per_mol": 0.04}